**Calculated geometry (gas phase, Å, at the energy minimum)**

28
C11H16O
C 0.5760 0.0936 -1.5834
H -0.9388 -3.0332 0.3978
H -0.2565 -1.2646 1.9846
H 1.0009 -1.4380 -0.2206
H -1.3561 1.5899 1.9550
O 1.8347 2.5614 -1.9676
C -1.0881 -0.8530 -0.0028
H -0.1656 0.7837 -1.9672
H -2.6446 -2.3942 0.3646
H -2.4813 1.5061 3.3225
C 0.2461 -0.7598 -0.6126
H -3.7938 -1.7374 2.1324
C 3.9887 1.6925 -2.4922
H 4.5575 1.2958 -1.6502
H 1.9357 -0.1425 -3.2258
H -1.8388 -0.1867 -0.4080
C -3.4511 -0.7768 2.4892
C -2.2051 -0.3510 2.2698
H 4.2437 1.0921 -3.3652
H -0.8562 0.8214 3.4497
C 2.5170 1.5859 -2.1845
C 1.9424 0.1804 -2.1777
C -1.7061 0.9687 2.7809
H 4.2609 2.7303 -2.6552
C -1.2097 -1.1257 1.4863
H 2.6387 -0.4873 -1.6654
H -4.1549 -0.1691 3.0409
C -1.5958 -2.1823 0.5045
SMILES: C=C(C)[C@H]1C[C@@H]1/C=C/CC(C)=O

23
C9H13F
C -2.1869 -1.9077 -2.3606
H 0.1398 2.7389 0.1204
H -0.6133 0.2152 -2.7050
H -1.5028 1.9766 -0.1109
H -0.7929 -0.0459 1.0906
H 1.2081 0.8696 -1.0534
H -2.0974 -1.4510 -3.3456
C -1.3514 -1.1916 -1.3605
C -0.6183 -0.1217 -1.6719
F -1.7729 -3.2345 -2.4668
C 1.2045 0.5998 1.6351
C 1.7936 -0.7596 1.8718
H 1.0648 -1.4125 2.3555
H -1.3650 -1.5806 -0.3494
H 1.2846 2.6783 2.0027
H 2.0623 -1.2304 0.9248
C 1.7298 1.7070 2.1634
H -3.2367 -1.9326 -2.0677
C -0.4402 1.8348 0.0182
H 2.6788 -0.7062 2.5017
H 2.6183 1.6607 2.7777
C 0.0022 0.6121 0.7614
C 0.1911 0.6816 -0.7314
SMILES: C=C(C)[C@H]1C[C@@H]1/C=C/CF